Torsional profiles, computed (gas phase, the rest relaxed at each angle, atoms numbered as in the SMILES, hydrogens last, ±0.1 kcal/mol):

COc1ccc([C@@H]2CCOC2=O)cc1

C1-O2-C3-C4 angle (degrees)  energy (kcal/mol)
0                            0.0
30                           1.0
60                           2.6
90                           3.0
120                          2.8
150                          1.2
180                          0.0
210                          1.3
240                          3.0
270                          3.3
300                          2.8
330                          1.1

C=CCP

C1-C2-C3-P4 angle (degrees)  energy (kcal/mol)
0                            1.1
30                           1.5
60                           1.7
90                           0.6
120                          0.0
150                          1.3
180                          3.0
210                          1.3
240                          0.0
270                          0.6
300                          1.7
330                          1.5

COc1ccc(-c2cccc3ccccc23)cc1

C1-O2-C3-C4 angle (degrees)  energy (kcal/mol)
0                            0.0
30                           1.1
60                           2.7
90                           3.1
120                          2.8
150                          1.2
180                          0.0
210                          1.2
240                          2.8
270                          3.1
300                          2.7
330                          1.1

C[Si](C)(C)[C@@H]1CC(=O)NC1=O

C1-Si2-C5-C6 angle (degrees)  energy (kcal/mol)
0                             2.6
30                            1.5
60                            0.0
90                            1.1
120                           2.6
150                           1.5
180                           0.0
210                           1.1
240                           2.6
270                           1.5
300                           0.0
330                           1.1